# Computed enthalpies of homolysis (gas phase, 298.15 K, some bonds left out, ±0.5 kcal/mol)

## N#CCNCC(=O)O

bond: radicals formed, enthalpy of homolysis (kcal/mol)
C-C: [C]#N + [CH2]NCC(=O)O, 111.4
C-O: N#CCNC[C]=O + [OH], 109.5
N-H: N#CC[N]CC(=O)O + [H], 98.4
C-C: [CH2]NCC#N + O=[C]O, 86.0
C-H: N#C[CH]NCC(=O)O + [H], 83.6
C-H: N#CCN[CH]C(=O)O + [H], 82.3
C-N: N#CC[NH] + [CH2]C(=O)O, 80.8
C-N: [CH2]C#N + [NH]CC(=O)O, 74.4

## ON=Cc1csnn1

C-H: ON=Cc1[c]snn1 + [H], 118.9
C-C: [CH]=NO + [c]1csnn1, 116.3
O-H: [O]N=Cc1csnn1 + [H], 83.4
N-O: [OH] + [N]=Cc1csnn1, 64.0